# Computed vibrations (gas phase, harmonic)

## CN(C)c1cnc(/N=C/c2nnns2)nn1, C7H8N8S

Vibrational wavenumbers, cm⁻¹: 23, 33, 58, 84, 92, 116, 132, 139, 158, 210, 241, 304, 310, 396, 412, 449, 464, 533, 552, 561, 600, 627, 657, 670, 725, 738, 799, 814, 886, 930, 939, 973, 996, 1043, 1051, 1089, 1129, 1151, 1164, 1214, 1252, 1257, 1290, 1313, 1327, 1364, 1397, 1449, 1460, 1483, 1490, 1501, 1510, 1515, 1537, 1549, 1622, 1663, 3009, 3023, 3096, 3117, 3128, 3149, 3173, 3191
Zero-point energy: 106.3 kcal/mol
Entropy at 298.15 K (vibrations below 60 cm^-1 counted as 60): 514.9 J/(mol K)
Rotational constants (GHz): 2.203, 0.165, 0.154

## C=C(CO/C=C/OC)c1ccc(F)cc1, C12H13FO2

Vibrational wavenumbers, cm⁻¹: 22, 33, 48, 65, 92, 136, 174, 210, 244, 272, 305, 329, 357, 397, 418, 422, 446, 478, 502, 516, 622, 641, 644, 684, 720, 758, 805, 826, 842, 857, 924, 933, 952, 958, 975, 984, 1012, 1034, 1053, 1118, 1132, 1169, 1181, 1184, 1211, 1256, 1268, 1291, 1307, 1326, 1330, 1338, 1352, 1386, 1436, 1457, 1477, 1500, 1502, 1518, 1554, 1634, 1656, 1684, 1717, 3014, 3018, 3078, 3090, 3148, 3159, 3169, 3194, 3201, 3216, 3216, 3218, 3237
Zero-point energy: 141.0 kcal/mol
Entropy at 298.15 K (vibrations below 60 cm^-1 counted as 60): 502.0 J/(mol K)
Rotational constants (GHz): 0.804, 0.381, 0.320

## C[C@@H]1CC[C@@H]2[C@H](CN[C@@H]3NCCCCC[C@@H]32)C1, C15H28N2

Vibrational wavenumbers, cm⁻¹: 61, 90, 97, 116, 147, 197, 217, 230, 236, 268, 273, 289, 305, 330, 348, 358, 388, 398, 420, 445, 471, 491, 505, 522, 570, 619, 685, 732, 746, 779, 779, 827, 839, 861, 875, 888, 920, 925, 943, 956, 963, 984, 997, 1016, 1028, 1045, 1054, 1065, 1086, 1093, 1112, 1130, 1132, 1142, 1150, 1163, 1169, 1184, 1194, 1199, 1220, 1226, 1253, 1264, 1276, 1279, 1283, 1298, 1305, 1325, 1328, 1336, 1339, 1345, 1350, 1365, 1371, 1382, 1385, 1389, 1394, 1399, 1402, 1405, 1410, 1414, 1422, 1435, 1468, 1478, 1484, 1488, 1491, 1493, 1499, 1503, 1504, 1505, 1506, 1509, 1534, 2825, 2918, 2958, 2968, 2990, 2997, 3008, 3013, 3018, 3020, 3021, 3023, 3025, 3046, 3048, 3050, 3054, 3059, 3065, 3067, 3070, 3071, 3074, 3098, 3101, 3106, 3520, 3536
Zero-point energy: 264.3 kcal/mol
Entropy at 298.15 K (vibrations below 60 cm^-1 counted as 60): 511.1 J/(mol K)
Rotational constants (GHz): 0.938, 0.286, 0.237

## C[C@@H]1CC[C@@H]2[C@H](CN[C@@H]3NCCCCC[C@H]32)C1, C15H28N2

Vibrational wavenumbers, cm⁻¹: 47, 61, 95, 130, 147, 181, 225, 230, 237, 250, 264, 282, 292, 313, 342, 371, 397, 404, 425, 444, 458, 484, 506, 523, 573, 581, 676, 693, 757, 777, 789, 825, 844, 859, 863, 883, 911, 931, 939, 948, 972, 993, 1013, 1025, 1029, 1050, 1055, 1071, 1083, 1091, 1109, 1112, 1128, 1134, 1143, 1151, 1170, 1187, 1194, 1205, 1212, 1225, 1248, 1249, 1270, 1278, 1293, 1295, 1312, 1317, 1324, 1333, 1341, 1348, 1359, 1371, 1376, 1380, 1384, 1389, 1390, 1395, 1399, 1404, 1407, 1411, 1413, 1417, 1474, 1481, 1482, 1487, 1491, 1492, 1493, 1496, 1499, 1500, 1504, 1506, 1519, 2960, 2969, 2988, 2992, 2998, 3002, 3006, 3008, 3012, 3014, 3016, 3025, 3029, 3031, 3037, 3047, 3056, 3060, 3062, 3072, 3078, 3085, 3091, 3098, 3098, 3106, 3478, 3558
Zero-point energy: 264.2 kcal/mol
Entropy at 298.15 K (vibrations below 60 cm^-1 counted as 60): 516.3 J/(mol K)
Rotational constants (GHz): 1.009, 0.263, 0.221

## CC(=O)N/C=N/C[C@@H]1CO1, C6H10N2O2

Vibrational wavenumbers, cm⁻¹: 24, 32, 59, 83, 112, 157, 244, 311, 330, 357, 420, 500, 565, 584, 628, 648, 797, 876, 940, 974, 978, 994, 1017, 1061, 1091, 1106, 1150, 1162, 1179, 1232, 1259, 1273, 1288, 1346, 1367, 1403, 1459, 1475, 1487, 1494, 1524, 1536, 1730, 1782, 3000, 3054, 3073, 3113, 3127, 3129, 3148, 3176, 3207, 3630
Zero-point energy: 102.5 kcal/mol
Entropy at 298.15 K (vibrations below 60 cm^-1 counted as 60): 436.8 J/(mol K)
Rotational constants (GHz): 3.828, 0.492, 0.474

## CC(=O)N/C=N\C[C@@H]1CO1, C6H10N2O2

Vibrational wavenumbers, cm⁻¹: 43, 45, 72, 110, 126, 190, 227, 262, 374, 411, 438, 579, 614, 639, 660, 668, 767, 852, 928, 954, 982, 991, 1005, 1051, 1062, 1087, 1129, 1164, 1188, 1211, 1265, 1280, 1298, 1380, 1388, 1407, 1439, 1476, 1493, 1501, 1530, 1534, 1711, 1786, 2994, 3052, 3082, 3125, 3128, 3140, 3176, 3188, 3230, 3560
Zero-point energy: 102.9 kcal/mol
Entropy at 298.15 K (vibrations below 60 cm^-1 counted as 60): 427.2 J/(mol K)
Rotational constants (GHz): 2.456, 0.808, 0.683